# Bonds broken and formed, computed (isolated molecules, 298.15 K, bond dissociation enthalpies in kcal/mol, ±0.5 kcal/mol)

CSc1cccc(C)n1 + hydrogen chloride, Cl → chloromethane, CCl + 2-methylthiopyridine, CSc1ccccn1: ΔH 12.2 kcal/mol
  broken: C-C in CSc1cccc(C)n1 100.4, Cl-H in hydrogen chloride, Cl 103.0
  formed: C-Cl in chloromethane, CCl 83.6, C-H in 2-methylthiopyridine, CSc1ccccn1 107.6

CC(C)NC(N)=O + ammonia, N → hydrazine, NN + CC(C)NC=O: ΔH 44.2 kcal/mol
  broken: N-C in CC(C)NC(N)=O 96.3, N-H in ammonia, N 107.2
  formed: N-N in hydrazine, NN 65.4, C-H in CC(C)NC=O 93.9

Cc1cccc(Cl)c1 + ammonia, N → methylamine, CN + chlorobenzene, Clc1ccccc1: ΔH 13.6 kcal/mol
  broken: C-C in Cc1cccc(Cl)c1 103.5, N-H in ammonia, N 107.2
  formed: C-N in methylamine, CN 84.2, C-H in chlorobenzene, Clc1ccccc1 112.9

CCC(C)(C)O + chloromethane, CCl → CC(C)C(C)(C)O + hydrogen chloride, Cl: ΔH -7.6 kcal/mol
  broken: C-H in CCC(C)(C)O 98.8, C-Cl in chloromethane, CCl 83.6
  formed: C-C in CC(C)C(C)(C)O 87.0, H-Cl in hydrogen chloride, Cl 103.0